# Conformers (calculated, gas phase, atoms numbered as in the SMILES, hydrogens last, ±0.004 eV)

## O=Cc1nnn[nH]1

conformer	shape	relative energy (eV)
1	O1-C2-C3-N4 -180°	0.000
2	O1-C2-C3-N4 1°	0.264

## CC(C)c1cccc(F)n1

conformer	shape	relative energy (eV)
1	C1-C2-C4-C5 -119°	0.000
2	C1-C2-C4-C5 -62°	0.049